Calculated positions (Å), relaxed positions (Å), forces (kJ/mol/Å, ±0.9) and work on the way back, half of force times distance (kJ/mol), a distorted molecule. Atoms in the order of the SMILES, hydrogens last

**CP(C)/C=N\OC(=O)CBr**

| atom | x (Å) | y (Å) | z (Å) | x0 (Å) | y0 (Å) | z0 (Å) | Fx (kJ/mol/Å) | Fy (kJ/mol/Å) | Fz (kJ/mol/Å) | work (kJ/mol) |
| --- | --- | --- | --- | --- | --- | --- | --- | --- | --- | --- |
| C1 | -0.712 | 1.781 | 2.565 | -0.694 | 1.773 | 2.558 | 152.1 | -93.9 | 35.9 | 1.6 |
| P2 | 0.582 | 1.180 | 1.327 | 0.564 | 1.226 | 1.336 | -48.1 | 111.0 | 10.8 | 3.0 |
| C3 | -0.093 | 2.020 | -0.203 | -0.095 | 2.034 | -0.176 | -40.3 | 123.4 | 163.4 | 3.1 |
| C4 | -0.052 | -0.497 | 1.135 | -0.052 | -0.480 | 1.141 | 41.8 | 94.3 | -13.8 | 0.8 |
| N5 | 0.179 | -1.314 | 0.197 | 0.174 | -1.308 | 0.195 | -29.0 | -100.0 | -17.1 | -0.2 |
| O6 | 0.985 | -0.708 | -0.776 | 0.983 | -0.677 | -0.793 | 31.0 | 47.1 | -47.7 | 1.1 |
| C7 | 1.129 | -1.419 | -1.919 | 1.157 | -1.415 | -1.924 | 247.8 | 148.7 | -221.0 | 4.3 |
| O8 | 1.905 | -0.971 | -2.794 | 1.889 | -0.988 | -2.769 | -229.6 | -120.2 | 250.7 | 6.0 |
| C9 | 0.412 | -2.705 | -2.047 | 0.403 | -2.711 | -2.051 | -98.9 | -25.5 | 42.0 | 0.4 |
| Br10 | -1.492 | -2.333 | -2.515 | -1.445 | -2.324 | -2.495 | 73.8 | -13.6 | 21.4 | 1.9 |
| H11 | -0.571 | 1.231 | 3.521 | -0.559 | 1.230 | 3.493 | -24.2 | 23.2 | -63.4 | 0.7 |
| H12 | -1.689 | 1.657 | 2.172 | -1.714 | 1.632 | 2.203 | -94.1 | -18.5 | -20.1 | 1.1 |
| H13 | -0.541 | 2.817 | 2.784 | -0.536 | 2.831 | 2.765 | 14.7 | 51.0 | -2.6 | 0.4 |
| H14 | 0.533 | 1.810 | -1.025 | 0.540 | 1.803 | -1.026 | 53.4 | -21.5 | -93.6 | 0.3 |
| H15 | -1.122 | 1.729 | -0.377 | -1.118 | 1.731 | -0.391 | -10.0 | -17.9 | -19.0 | 0.1 |
| H16 | -0.104 | 3.135 | -0.009 | -0.071 | 3.109 | 0.000 | 18.1 | -118.0 | -14.3 | 1.8 |
| H17 | -0.599 | -0.881 | 1.952 | -0.632 | -0.921 | 1.946 | -62.1 | -64.5 | 65.6 | 2.1 |
| H18 | 0.822 | -3.250 | -2.871 | 0.820 | -3.264 | -2.882 | 10.7 | -23.1 | -29.9 | 0.3 |
| H19 | 0.396 | -3.262 | -1.102 | 0.389 | -3.281 | -1.132 | -7.1 | 18.0 | -47.2 | 0.6 |

Sum of the work: 29.5 kJ/mol. Energy above the relaxed shape: 30.6 kJ/mol